Computed bond dissociation enthalpy by substituent (gas phase, 298.15 K, ±0.02 eV)

| substituent | molecule | product | bond dissociation enthalpy (eV) |
| --- | --- | --- | --- |
| cyano | N#Cc1ccc2cccc(S)c2c1 | N#Cc1ccc2c[c]cc(S)c2c1 + [H] | 4.886 |
| methoxycarbonyl | COC(=O)c1ccc2cccc(S)c2c1 | COC(=O)c1ccc2c[c]cc(S)c2c1 + [H] | 4.889 |
| benzyl | Sc1cccc2ccc(Cc3ccccc3)cc12 | Sc1c[c]cc2ccc(Cc3ccccc3)cc12 + [H] | 4.889 |
| methylsulfonyl | CS(=O)(=O)c1ccc2cccc(S)c2c1 | CS(=O)(=O)c1ccc2c[c]cc(S)c2c1 + [H] | 4.892 |
| formyl | O=Cc1ccc2cccc(S)c2c1 | O=Cc1ccc2c[c]cc(S)c2c1 + [H] | 4.893 |
| methyl | Cc1ccc2cccc(S)c2c1 | Cc1ccc2c[c]cc(S)c2c1 + [H] | 4.895 |
| dimethylamino | CN(C)c1ccc2cccc(S)c2c1 | CN(C)c1ccc2c[c]cc(S)c2c1 + [H] | 4.901 |
| mercapto | Sc1ccc2cccc(S)c2c1 | Sc1ccc2c[c]cc(S)c2c1 + [H] | 4.903 |